**Calculated isomers (gas phase, 298.15 K, from a machine-learned potential, ±0.4 kcal/mol)**

C8H5N5O2S

| isomer | relative enthalpy (kcal/mol) |
| --- | --- |
| O=[N+]([O-])c1nsc(/C=N/c2ccncc2)n1 | 0.0 |
| O=[N+]([O-])c1nsc(/C=N\c2ccncc2)n1 | 2.7 |

C4H9NP2

| isomer | relative enthalpy (kcal/mol) |
| --- | --- |
| CP(C)C[P@H]C#N | 3.0 |
| CP(C)[P@H]CC#N | 0.0 |

C6H12O3S2

| isomer | relative enthalpy (kcal/mol) |
| --- | --- |
| C[S@](=O)CC(=O)SCCCO | 10.5 |
| COCCSSCOC(C)=O | 0.0 |
| CS[C@H]1CCO[C@@H]1S(C)(=O)=O | 9.6 |
| CS[C@H]1C[C@H](S(C)(=O)=O)CO1 | 8.6 |
| CS[C@H](C[S@@](C)=O)OC(C)=O | 5.8 |

C8H10FNSi

| isomer | relative enthalpy (kcal/mol) |
| --- | --- |
| N=C(C[SiH3])c1ccc(F)cc1 | 0.0 |
| Fc1ccc(C/N=C/[SiH3])cc1 | 15.6 |

C16H20N4O4

| isomer | relative enthalpy (kcal/mol) |
| --- | --- |
| COC(=O)c1nc(C(=O)C[C@H]2CC[C@H]3N[C@H](C#N)CC[C@@H]3C2)no1 | 0.0 |
| COC(=O)c1nc(C(=O)C[C@H]2CC[C@H]3N[C@@H](C#N)CC[C@H]3C2)no1 | 10.6 |
| COC(=O)c1nc(C(=O)C[C@H]2CC[C@H]3N[C@H](C#N)CC[C@H]3C2)no1 | 3.3 |
| COC(=O)c1nc(C(=O)C[C@H]2CC[C@@H]3N[C@H](C#N)CC[C@@H]3C2)no1 | 3.6 |

C7H6ClNO2

| isomer | relative enthalpy (kcal/mol) |
| --- | --- |
| O=[N+]([O-])Cc1ccc(Cl)cc1 | 40.1 |
| C#CC[C@H]1C(=O)NC(=O)[C@@H]1Cl | 0.0 |
| N#C[C@](O)(Cl)Cc1ccco1 | 6.6 |
| N#C[C@](O)(CCl)c1ccco1 | 9.0 |
| O=NOCc1ccc(Cl)cc1 | 41.7 |